Electron affinities of radicals, calculated (isolated molecules, 298.15 K, machine-learned potential, ±0.02 eV)

radical	anion	electron affinity (eV)
[CH2]C(=O)NC1CCN(C(C)C)C(=O)C1	[CH2-]C(=O)NC1CCN(C(C)C)C(=O)C1	1.809
CC(=O)[N]C1CCN(C(C)C)C(=O)C1	CC(=O)[N-]C1CCN(C(C)C)C(=O)C1	3.055
CC(=O)NC1[CH]C(=O)N(C(C)C)CC1	CC(=O)NC1[CH-]C(=O)N(C(C)C)CC1	1.856
[CH2]C(=O)NC1CCN(C=O)C(=O)C1	[CH2-]C(=O)NC1CCN(C=O)C(=O)C1	2.035
CC(=O)[N]C1CCN(C=O)C(=O)C1	CC(=O)[N-]C1CCN(C=O)C(=O)C1	3.333
CC(=O)NC1[CH]C(=O)N(C=O)CC1	CC(=O)NC1[CH-]C(=O)N(C=O)CC1	2.651
[CH2]C(=O)NC1CCN(CN)C(=O)C1	[CH2-]C(=O)NC1CCN(CN)C(=O)C1	1.879
CC(=O)[N]C1CCN(CN)C(=O)C1	CC(=O)[N-]C1CCN(CN)C(=O)C1	3.132
CC(=O)NC1[CH]C(=O)N(CN)CC1	CC(=O)NC1[CH-]C(=O)N(CN)CC1	2.022
[CH2]C(=O)NC1CCN(CO)C(=O)C1	[CH2-]C(=O)NC1CCN(CO)C(=O)C1	1.907
CC(=O)[N]C1CCN(CO)C(=O)C1	CC(=O)[N-]C1CCN(CO)C(=O)C1	3.156
CC(=O)NC1CCN(C[O])C(=O)C1	CC(=O)NC1CCN(C[O-])C(=O)C1	2.636
CC(=O)NC1[CH]C(=O)N(CO)CC1	CC(=O)NC1[CH-]C(=O)N(CO)CC1	2.257